Calculated conformers of CCc1ccc(C(=O)O[C@]2(CO)OC[C@@H](CO)CO2)cc1 (gas phase, atoms numbered as in the SMILES, hydrogens last, from a machine-learned potential, ±0.004 eV)

conformer: shape | energy above the lowest (eV)
1: C1-C2-C3-C4 -29°; C5-C6-C7-O8 -179°; C6-C7-O9-C10 173°; C7-O9-C10-C11 58°; O9-C10-C11-O12 -97°; O9 on C10 axial; C11 on C10 equatorial; C16 on C15 axial; hydrogen bond O12-H···O8 1.90 Å | 0.000
2: C1-C2-C3-C4 -79°; C5-C6-C7-O8 6°; C6-C7-O9-C10 -180°; C7-O9-C10-C11 61°; O9-C10-C11-O12 53°; O9 on C10 axial; C11 on C10 equatorial; C16 on C15 axial | 0.013
3: C1-C2-C3-C4 93°; C5-C6-C7-O8 -179°; C6-C7-O9-C10 179°; C7-O9-C10-C11 79°; O9-C10-C11-O12 -54°; O9 on C10 axial; C11 on C10 equatorial; C16 on C15 axial; hydrogen bond O12-H···O8 2.09 Å | 0.019
4: C1-C2-C3-C4 88°; C5-C6-C7-O8 176°; C6-C7-O9-C10 177°; C7-O9-C10-C11 -59°; O9-C10-C11-O12 -50°; O9 on C10 axial; C11 on C10 equatorial; C16 on C15 axial; hydrogen bond O17-H···O13 2.15 Å | 0.062
5: C1-C2-C3-C4 -92°; C5-C6-C7-O8 -178°; C6-C7-O9-C10 176°; C7-O9-C10-C11 57°; O9-C10-C11-O12 -103°; hydrogen bond O12-H···O8 1.95 Å | 0.116